## Bonds broken and formed, calculated (gas phase, 298.15 K, bond dissociation enthalpies in kJ/mol, machine-learned potential, ±3 kJ/mol)

CC(=O)Nc1ncccc1C(F)(F)F + C -> CC(=O)Nc1ncccc1C + FC(F)F; broken C-C in CC(=O)Nc1ncccc1C(F)(F)F 442.2, C-H in C 438.0; formed C-C in CC(=O)Nc1ncccc1C 427.0, C-H in FC(F)F 446.1; ΔH 880.2 - 873.1 = 7.1 kJ/mol